Relaxed molecules, calculated positions (Å). Atoms in the order of the SMILES, hydrogens last

Positions:
C1 2.098 0.656 -3.254
C2 1.207 1.242 -2.456
C3 1.023 0.914 -1.008
C4 -0.382 0.388 -0.731
C5 -0.650 0.154 0.748
O6 -0.596 1.353 1.448
O7 -1.926 -0.438 0.818
C8 -2.416 -0.596 2.142
C9 0.394 -0.796 1.375
N10 0.344 -2.066 0.928
O11 1.200 -0.386 2.194
H12 2.766 -0.109 -2.879
H13 2.185 0.926 -4.296
H14 0.551 2.004 -2.865
H15 1.772 0.179 -0.706
H16 1.182 1.809 -0.403
H17 -0.553 -0.540 -1.278
H18 -1.131 1.109 -1.061
H19 0.111 1.245 2.104
H20 -3.387 -1.074 2.051
H21 -1.757 -1.232 2.739
H22 -2.523 0.369 2.632
H23 0.945 -2.748 1.352
H24 -0.458 -2.368 0.406

Bonds of each atom but hydrogen, with their lengths:
C1: C2 1.332, H12 1.083, H13 1.080
C2: C1 1.332, C3 1.496, H14 1.085
C3: C2 1.496, C4 1.526, H15 1.092, H16 1.092
C4: C3 1.526, C5 1.521, H17 1.091, H18 1.091
C5: C4 1.521, O6 1.389, O7 1.408, C9 1.545
O6: C5 1.389, H19 0.970
O7: C5 1.408, C8 1.421
C8: O7 1.421, H20 1.086, H21 1.093, H22 1.088
C9: C5 1.545, N10 1.347, O11 1.220
N10: C9 1.347, H23 1.003, H24 1.003
O11: C9 1.220

Double bonds: C1=C2, C9=O11

SMILES: C=CCC[C@@](O)(OC)C(N)=O


Positions:
C1 1.166 -0.588 1.756
C2 -0.251 -0.787 1.223
C3 -1.091 0.452 1.519
C4 -0.877 -1.998 1.910
C5 -0.229 -1.062 -0.294
C6 0.409 0.010 -1.119
C7 -0.235 0.818 -1.972
B8 0.443 1.933 -2.818
O9 1.790 2.177 -2.840
O10 -0.351 2.723 -3.594
H11 1.628 0.309 1.341
H12 1.149 -0.478 2.841
H13 1.800 -1.443 1.513
H14 -2.115 0.321 1.165
H15 -0.678 1.336 1.034
H16 -1.127 0.638 2.593
H17 -0.944 -1.836 2.987
H18 -0.282 -2.896 1.739
H19 -1.884 -2.181 1.532
H20 0.305 -2.003 -0.458
H21 -1.257 -1.208 -0.637
H22 1.485 0.121 -0.990
H23 -1.309 0.683 -2.072
H24 2.292 1.583 -2.284
H25 0.161 3.373 -4.077

Bonds of each atom but hydrogen, with their lengths:
C1: C2 1.527, H11 1.091, H12 1.091, H13 1.092
C2: C1 1.527, C3 1.526, C4 1.527, C5 1.542
C3: C2 1.526, H14 1.091, H15 1.090, H16 1.091
C4: C2 1.527, H17 1.091, H18 1.091, H19 1.091
C5: C2 1.542, C6 1.496, H20 1.094, H21 1.094
C6: C5 1.496, C7 1.340, H22 1.089
C7: C6 1.340, B8 1.555, H23 1.087
B8: C7 1.555, O9 1.369, O10 1.363
O9: B8 1.369, H24 0.956
O10: B8 1.363, H25 0.958

Double bond: C6=C7

SMILES: CC(C)(C)C/C=C/B(O)O


Positions:
O1 -1.853 1.563 0.939
C2 -1.766 1.561 -0.473
C3 -1.979 0.179 -1.077
C4 -1.007 -0.869 -0.540
C5 0.447 -0.605 -0.937
C6 1.399 -1.354 -0.025
Br7 3.163 -1.570 -0.858
C8 1.652 -0.703 1.312
C9 1.987 0.710 1.436
O10 0.678 0.237 1.787
H11 -1.066 1.132 1.288
H12 -2.545 2.234 -0.827
H13 -0.808 1.981 -0.798
H14 -1.889 0.253 -2.164
H15 -2.999 -0.139 -0.856
H16 -1.100 -0.905 0.546
H17 -1.296 -1.856 -0.906
H18 0.677 0.460 -0.902
H19 0.612 -0.926 -1.965
H20 1.059 -2.377 0.117
H21 2.019 -1.371 2.082
H22 2.026 1.327 0.547
H23 2.588 1.038 2.273

Bonds of each atom but hydrogen, with their lengths:
O1: C2 1.415, H11 0.963
C2: O1 1.415, C3 1.523, H12 1.089, H13 1.095
C3: C2 1.523, C4 1.527, H14 1.093, H15 1.091
C4: C3 1.527, C5 1.530, H16 1.091, H17 1.092
C5: C4 1.530, C6 1.516, H18 1.090, H19 1.090
C6: C5 1.516, Br7 1.963, C8 1.508, H20 1.087
Br7: C6 1.963
C8: C6 1.508, C9 1.457, O10 1.435, H21 1.083
C9: C8 1.457, O10 1.435, H22 1.083, H23 1.081
O10: C8 1.435, C9 1.435

SMILES: OCCCC[C@@H](Br)[C@H]1CO1


Positions:
C1 -0.794 1.200 1.299
C2 -0.084 2.036 0.241
C3 -0.999 2.291 -0.950
C4 1.256 1.413 -0.189
C5 1.114 0.041 -0.779
N6 0.894 -0.288 -1.979
O7 1.236 -0.917 0.190
C8 1.021 -2.237 -0.219
O9 -0.370 -2.530 -0.279
C10 -0.900 -3.038 0.843
F11 -0.404 -4.246 1.134
F12 -0.684 -2.272 1.916
F13 -2.203 -3.156 0.668
H14 -0.140 0.986 2.144
H15 -1.125 0.247 0.887
H16 -1.672 1.728 1.669
H17 0.172 3.001 0.685
H18 -0.518 2.924 -1.697
H19 -1.285 1.354 -1.427
H20 -1.912 2.789 -0.626
H21 1.918 1.349 0.674
H22 1.727 2.055 -0.934
H23 0.848 0.539 -2.564
H24 1.393 -2.398 -1.223
H25 1.510 -2.870 0.516

Bonds of each atom but hydrogen, with their lengths:
C1: C2 1.524, H14 1.090, H15 1.090, H16 1.089
C2: C1 1.524, C3 1.523, C4 1.539, H17 1.093
C3: C2 1.523, H18 1.091, H19 1.090, H20 1.089
C4: C2 1.539, C5 1.500, H21 1.090, H22 1.090
C5: C4 1.500, N6 1.264, O7 1.368
N6: C5 1.264, H23 1.014
O7: C5 1.368, C8 1.399
C8: O7 1.399, O9 1.423, H24 1.083, H25 1.086
O9: C8 1.423, C10 1.341
C10: O9 1.341, F11 1.338, F12 1.336, F13 1.320
F11: C10 1.338
F12: C10 1.336
F13: C10 1.320

Double bond: C5=N6

SMILES: CC(C)CC(=N)OCOC(F)(F)F


Positions:
O1 0.677 -2.173 0.128
C2 1.002 -1.016 0.258
N3 1.958 -0.405 1.004
C4 1.616 0.957 0.586
C5 0.526 0.328 -0.322
C6 -0.920 0.718 -0.077
C7 -1.912 -0.179 -0.809
O8 -2.060 -1.448 -0.214
H9 2.631 -0.776 1.653
H10 1.222 1.575 1.391
H11 2.419 1.473 0.067
H12 0.772 0.397 -1.382
H13 -1.142 0.680 0.992
H14 -1.062 1.750 -0.408
H15 -1.620 -0.266 -1.862
H16 -2.898 0.282 -0.782
H17 -1.206 -1.900 -0.223

Bonds of each atom but hydrogen, with their lengths:
O1: C2 1.209
C2: O1 1.209, N3 1.358, C5 1.539
N3: C2 1.358, C4 1.465, H9 1.006
C4: N3 1.465, C5 1.552, H10 1.089, H11 1.086
C5: C2 1.539, C4 1.552, C6 1.518, H12 1.090
C6: C5 1.518, C7 1.525, H13 1.092, H14 1.093
C7: C6 1.525, O8 1.409, H15 1.096, H16 1.089
O8: C7 1.409, H17 0.966

Double bond: O1=C2

SMILES: O=C1NC[C@@H]1CCO


Positions:
C1 -1.552 -3.009 -0.458
C2 -0.990 -1.791 -0.479
C3 -0.429 -1.229 0.730
C4 0.170 -0.030 0.885
Cl5 0.763 0.385 2.468
C6 0.377 0.986 -0.183
O7 -0.055 0.830 -1.302
C8 1.163 2.237 0.192
C9 1.313 3.139 -0.943
N10 1.450 3.876 -1.822
H11 -1.974 -3.444 -1.350
H12 -1.598 -3.591 0.454
H13 -0.948 -1.213 -1.388
H14 -0.494 -1.851 1.617
H15 0.659 2.753 1.010
H16 2.145 1.952 0.569

Bonds of each atom but hydrogen, with their lengths:
C1: C2 1.342, H11 1.078, H12 1.083
C2: C1 1.342, C3 1.446, H13 1.078
C3: C2 1.446, C4 1.349, H14 1.085
C4: C3 1.349, Cl5 1.741, C6 1.489
Cl5: C4 1.741
C6: C4 1.489, O7 1.210, C8 1.524
O7: C6 1.210
C8: C6 1.524, C9 1.458, H15 1.091, H16 1.090
C9: C8 1.458, N10 1.155
N10: C9 1.155

Double bonds: C1=C2, C3=C4, C6=O7
Triple bond: C9#N10

SMILES: C=C/C=C(/Cl)C(=O)CC#N


Positions:
C1 0.946 0.463 1.561
O2 -0.323 0.275 0.978
C3 -0.297 0.261 -0.450
C4 0.239 -1.054 -0.978
N5 -1.616 0.487 -0.957
H6 0.792 0.601 2.627
H7 1.437 1.353 1.155
H8 1.603 -0.398 1.410
H9 0.341 1.089 -0.779
H10 -0.428 -1.864 -0.683
H11 0.294 -1.022 -2.064
H12 1.231 -1.265 -0.585
H13 -1.992 1.340 -0.565
H14 -2.226 -0.268 -0.670

Bonds of each atom but hydrogen, with their lengths:
C1: O2 1.409, H6 1.086, H7 1.095, H8 1.094
O2: C1 1.409, C3 1.428
C3: O2 1.428, C4 1.515, N5 1.431, H9 1.096
C4: C3 1.515, H10 1.090, H11 1.088, H12 1.088
N5: C3 1.431, H13 1.011, H14 1.012

SMILES: CO[C@@H](C)N


Positions:
C1 -0.392 -1.438 0.267
C2 0.271 -0.212 -0.286
C3 0.005 1.040 0.085
C4 -1.011 1.399 1.121
F5 -0.747 0.857 2.320
F6 -1.055 2.724 1.291
F7 -2.252 1.005 0.792
C8 1.295 -0.541 -1.333
Cl9 2.140 0.849 -2.041
H10 0.352 -2.080 0.742
H11 -1.159 -1.206 0.998
H12 -0.847 -2.013 -0.540
H13 0.523 1.877 -0.355
H14 0.819 -1.072 -2.154
H15 2.058 -1.191 -0.908

Bonds of each atom but hydrogen, with their lengths:
C1: C2 1.499, H10 1.091, H11 1.085, H12 1.090
C2: C1 1.499, C3 1.333, C8 1.501
C3: C2 1.333, C4 1.495, H13 1.078
C4: C3 1.495, F5 1.342, F6 1.337, F7 1.343
F5: C4 1.342
F6: C4 1.337
F7: C4 1.343
C8: C2 1.501, Cl9 1.774, H14 1.087, H15 1.089
Cl9: C8 1.774

Double bond: C2=C3

SMILES: C/C(=C\C(F)(F)F)CCl